Computed bond lengths and angles (isolated molecules, atoms numbered as in the SMILES, hydrogens last)

**FCc1ccno1**

{"bond": "F1-C2", "length_angstrom": 1.377}
{"bond": "C2-C3", "length_angstrom": 1.487}
{"bond": "C3:C4", "length_angstrom": 1.353}
{"bond": "C4:C5", "length_angstrom": 1.421}
{"bond": "C5:N6", "length_angstrom": 1.306}
{"bond": "N6:O7", "length_angstrom": 1.398}
{"bond": "O7:C3", "length_angstrom": 1.341}

{"angle": "F1-C2-C3", "value_degrees": 108.9}
{"angle": "C2-C3-C4", "value_degrees": 133.3}
{"angle": "C2-C3-O7", "value_degrees": 115.9}
{"angle": "C4-C3-O7", "value_degrees": 110.8}
{"angle": "C3-C4-C5", "value_degrees": 102.8}
{"angle": "C4-C5-N6", "value_degrees": 112.6}
{"angle": "C5-N6-O7", "value_degrees": 105.2}
{"angle": "N6-O7-C3", "value_degrees": 108.7}

**Fc1cc(-c2ccc(Cl)cc2)on1**

{"bond": "F1-C2", "length_angstrom": 1.315}
{"bond": "C2:C3", "length_angstrom": 1.411}
{"bond": "C3:C4", "length_angstrom": 1.361}
{"bond": "C4-C5", "length_angstrom": 1.457}
{"bond": "C5:C6", "length_angstrom": 1.396}
{"bond": "C6:C7", "length_angstrom": 1.386}
{"bond": "C7:C8", "length_angstrom": 1.390}
{"bond": "C8-Cl9", "length_angstrom": 1.727}
{"bond": "C8:C10", "length_angstrom": 1.388}
{"bond": "C10:C11", "length_angstrom": 1.387}
{"bond": "C4:O12", "length_angstrom": 1.349}
{"bond": "O12:N13", "length_angstrom": 1.392}
{"bond": "N13:C2", "length_angstrom": 1.300}
{"bond": "C11:C5", "length_angstrom": 1.396}

{"angle": "F1-C2-C3", "value_degrees": 125.8}
{"angle": "F1-C2-N13", "value_degrees": 119.8}
{"angle": "C3-C2-N13", "value_degrees": 114.5}
{"angle": "C2-C3-C4", "value_degrees": 102.2}
{"angle": "C3-C4-C5", "value_degrees": 133.5}
{"angle": "C3-C4-O12", "value_degrees": 109.7}
{"angle": "C5-C4-O12", "value_degrees": 116.8}
{"angle": "C4-C5-C6", "value_degrees": 120.3}
{"angle": "C4-C5-C11", "value_degrees": 120.3}
{"angle": "C6-C5-C11", "value_degrees": 119.4}
{"angle": "C5-C6-C7", "value_degrees": 120.6}
{"angle": "C6-C7-C8", "value_degrees": 119.2}
{"angle": "C7-C8-Cl9", "value_degrees": 119.4}
{"angle": "C7-C8-C10", "value_degrees": 121.1}

**Fc1cc(C(F)(F)F)on1**

{"bond": "F1-C2", "length_angstrom": 1.311}
{"bond": "C2:C3", "length_angstrom": 1.417}
{"bond": "C3:C4", "length_angstrom": 1.350}
{"bond": "C4-C5", "length_angstrom": 1.496}
{"bond": "C5-F6", "length_angstrom": 1.331}
{"bond": "C5-F7", "length_angstrom": 1.330}
{"bond": "C5-F8", "length_angstrom": 1.330}
{"bond": "C4:O9", "length_angstrom": 1.340}
{"bond": "O9:N10", "length_angstrom": 1.389}
{"bond": "N10:C2", "length_angstrom": 1.301}

{"angle": "F1-C2-C3", "value_degrees": 125.8}
{"angle": "F1-C2-N10", "value_degrees": 120.0}
{"angle": "C3-C2-N10", "value_degrees": 114.2}
{"angle": "C2-C3-C4", "value_degrees": 101.2}
{"angle": "C3-C4-C5", "value_degrees": 131.8}
{"angle": "C3-C4-O9", "value_degrees": 111.6}
{"angle": "C5-C4-O9", "value_degrees": 116.6}
{"angle": "C4-C5-F6", "value_degrees": 109.5}
{"angle": "C4-C5-F7", "value_degrees": 111.4}
{"angle": "C4-C5-F8", "value_degrees": 111.4}
{"angle": "F6-C5-F7", "value_degrees": 108.3}
{"angle": "F6-C5-F8", "value_degrees": 108.4}
{"angle": "F7-C5-F8", "value_degrees": 107.8}
{"angle": "C4-O9-N10", "value_degrees": 108.7}

**Fc1cc(S)no1**

{"bond": "F1-C2", "length_angstrom": 1.303}
{"bond": "C2:C3", "length_angstrom": 1.349}
{"bond": "C3:C4", "length_angstrom": 1.423}
{"bond": "C4-S5", "length_angstrom": 1.743}
{"bond": "C4:N6", "length_angstrom": 1.312}
{"bond": "N6:O7", "length_angstrom": 1.414}
{"bond": "O7:C2", "length_angstrom": 1.321}

{"angle": "F1-C2-C3", "value_degrees": 131.3}
{"angle": "F1-C2-O7", "value_degrees": 115.1}
{"angle": "C3-C2-O7", "value_degrees": 113.5}
{"angle": "C2-C3-C4", "value_degrees": 101.3}
{"angle": "C3-C4-S5", "value_degrees": 125.6}
{"angle": "C3-C4-N6", "value_degrees": 113.0}
{"angle": "S5-C4-N6", "value_degrees": 121.4}
{"angle": "C4-N6-O7", "value_degrees": 105.0}
{"angle": "N6-O7-C2", "value_degrees": 107.2}

**Fc1ccc(-c2cc(-c3ccco3)no2)cc1**

{"bond": "F1-C2", "length_angstrom": 1.341}
{"bond": "C2:C3", "length_angstrom": 1.384}
{"bond": "C3:C4", "length_angstrom": 1.387}
{"bond": "C4:C5", "length_angstrom": 1.397}
{"bond": "C5-C6", "length_angstrom": 1.458}
{"bond": "C6:C7", "length_angstrom": 1.360}
{"bond": "C7:C8", "length_angstrom": 1.420}
{"bond": "C8-C9", "length_angstrom": 1.447}
{"bond": "C9:C10", "length_angstrom": 1.359}
{"bond": "C10:C11", "length_angstrom": 1.428}
{"bond": "C11:C12", "length_angstrom": 1.356}
{"bond": "C12:O13", "length_angstrom": 1.358}
{"bond": "C8:N14", "length_angstrom": 1.314}
{"bond": "N14:O15", "length_angstrom": 1.389}
{"bond": "C5:C16", "length_angstrom": 1.397}
{"bond": "C16:C17", "length_angstrom": 1.388}
{"bond": "C17:C2", "length_angstrom": 1.383}
{"bond": "O15:C6", "length_angstrom": 1.347}
{"bond": "O13:C9", "length_angstrom": 1.363}

{"angle": "F1-C2-C3", "value_degrees": 118.7}
{"angle": "F1-C2-C17", "value_degrees": 118.9}
{"angle": "C3-C2-C17", "value_degrees": 122.3}
{"angle": "C2-C3-C4", "value_degrees": 118.5}
{"angle": "C3-C4-C5", "value_degrees": 120.7}
{"angle": "C4-C5-C6", "value_degrees": 120.0}
{"angle": "C4-C5-C16", "value_degrees": 119.4}
{"angle": "C6-C5-C16", "value_degrees": 120.6}
{"angle": "C5-C6-C7", "value_degrees": 133.4}
{"angle": "C5-C6-O15", "value_degrees": 117.0}
{"angle": "C7-C6-O15", "value_degrees": 109.6}
{"angle": "C6-C7-C8", "value_degrees": 103.7}
{"angle": "C7-C8-C9", "value_degrees": 127.6}
{"angle": "C7-C8-N14", "value_degrees": 111.9}

**Fc1ccc(-c2cc(C(F)F)no2)cc1**

{"bond": "F1-C2", "length_angstrom": 1.340}
{"bond": "C2:C3", "length_angstrom": 1.384}
{"bond": "C3:C4", "length_angstrom": 1.386}
{"bond": "C4:C5", "length_angstrom": 1.397}
{"bond": "C5-C6", "length_angstrom": 1.458}
{"bond": "C6:C7", "length_angstrom": 1.361}
{"bond": "C7:C8", "length_angstrom": 1.415}
{"bond": "C8-C9", "length_angstrom": 1.489}
{"bond": "C9-F10", "length_angstrom": 1.357}
{"bond": "C9-F11", "length_angstrom": 1.357}
{"bond": "C8:N12", "length_angstrom": 1.307}
{"bond": "N12:O13", "length_angstrom": 1.384}
{"bond": "C5:C14", "length_angstrom": 1.397}
{"bond": "C14:C15", "length_angstrom": 1.388}
{"bond": "C15:C2", "length_angstrom": 1.383}
{"bond": "O13:C6", "length_angstrom": 1.350}

{"angle": "F1-C2-C3", "value_degrees": 118.7}
{"angle": "F1-C2-C15", "value_degrees": 118.9}
{"angle": "C3-C2-C15", "value_degrees": 122.4}
{"angle": "C2-C3-C4", "value_degrees": 118.5}
{"angle": "C3-C4-C5", "value_degrees": 120.6}
{"angle": "C4-C5-C6", "value_degrees": 119.9}
{"angle": "C4-C5-C14", "value_degrees": 119.5}
{"angle": "C6-C5-C14", "value_degrees": 120.6}
{"angle": "C5-C6-C7", "value_degrees": 133.5}
{"angle": "C5-C6-O13", "value_degrees": 116.9}
{"angle": "C7-C6-O13", "value_degrees": 109.5}
{"angle": "C6-C7-C8", "value_degrees": 103.3}
{"angle": "C7-C8-C9", "value_degrees": 128.9}
{"angle": "C7-C8-N12", "value_degrees": 112.5}